**Reaction thermochemistry, computed (gas phase, 298.15 K, ±3 kJ/mol)**

reaction,type,ΔH (kJ/mol),Gibbs energy of reaction (kJ/mol)
COC(=O)c1cnccc1C(C)=O + O = CC(=O)c1ccncc1C(=O)O + CO,hydrolysis of the C(=O)-O bond,22.4,17.2
COC(=O)c1cnccc1C(C)=O + NO = COC(=O)c1cnccc1C(C)=NO + O,oxime formation,-50.7,-41.8
COC(=O)c1cnccc1C(C)=O + ClCl = COC(=O)c1cnc(Cl)cc1C(C)=O + Cl,chlorination of the aromatic ring,-126.8,-124.9
COC(=O)c1cnccc1C(C)=O + ClCl = CC(=O)c1ccncc1C(=O)OCCl + Cl,chlorination of a saturated carbon,-115.0,-111.4
COC(=O)c1cnccc1C(C)=O + O = COC(=O)c1cnccc1C(C)(O)O,hydration of the carbonyl group,-28.3,26.3
COC(=O)c1cnccc1C(C)=O + O[N+](=O)[O-] = COC(=O)c1c(C(C)=O)ccnc1[N+](=O)[O-] + O,nitration of the aromatic ring with nitric acid,-99.3,-91.9
COC(=O)c1cnccc1C(C)=O + ClCl = COC(=O)c1cnccc1C(=O)CCl + Cl,chlorination of a saturated carbon,-107.6,-103.0
COC(=O)c1cnccc1C(C)=O + CN = CN=C(C)c1ccncc1C(=O)OC + O,imine formation with methylamine,-9.4,-2.5
COC(=O)c1cnccc1C(N)=O + O = CO + NC(=O)c1ccncc1C(=O)O,hydrolysis of the C(=O)-O bond,23.7,18.3
COC(=O)c1cnccc1C(N)=O + O = COC(=O)c1cnccc1C(=O)O + N,hydrolysis of the C(=O)-N bond,13.3,14.7
COC(=O)c1cnccc1C(N)=O + ClCl = NC(=O)c1ccncc1C(=O)OCCl + Cl,chlorination of a saturated carbon,-114.5,-111.2
COC(=O)c1cnccc1C(N)=O + C = COC(=O)c1cnccc1C + NC=O,exchange of groups with methane,18.5,6.9
COC(=O)c1cnccc1C(N)=O + C = COC=O + Cc1cnccc1C(N)=O,exchange of groups with methane,27.4,15.7
COC(=O)c1cnccc1C(N)=O + O[N+](=O)[O-] = COC(=O)c1cncc([N+](=O)[O-])c1C(N)=O + O,nitration of the aromatic ring with nitric acid,-90.8,-85.0
COC(=O)c1cnccc1C(N)=O + ClCl = COC(=O)c1cnc(Cl)cc1C(N)=O + Cl,chlorination of the aromatic ring,-126.0,-123.9
COC(=O)c1cnccc1C(N)=O + ClCl = COC(=O)c1cncc(Cl)c1C(N)=O + Cl,chlorination of the aromatic ring,-107.4,-107.6
COC(=O)c1cnccc1CO + ClCl = O=C(OCCl)c1cnccc1CO + Cl,chlorination of a saturated carbon,-111.4,-109.6
COC(=O)c1cnccc1CO + ClCl = COC(=O)c1cnc(Cl)cc1CO + Cl,chlorination of the aromatic ring,-128.0,-126.1
COC(=O)c1cnccc1CO + O = CO + O=C(O)c1cnccc1CO,hydrolysis of the C(=O)-O bond,22.3,17.2
COC(=O)c1cnccc1CO + O[N+](=O)[O-] = COC(=O)c1c(CO)ccnc1[N+](=O)[O-] + O,nitration of the aromatic ring with nitric acid,-102.3,-96.6
COC(=O)c1cnccc1CO = COC(=O)c1cnccc1C=O + [H][H],loss of hydrogen from the alcohol,85.5,46.2
COC(=O)c1cnccc1CO + C = COC=O + Cc1cnccc1CO,exchange of groups with methane,42.1,28.9
COC(=O)c1cnccc1CO + ClCl = COC(=O)c1c(CO)ccnc1Cl + Cl,chlorination of the aromatic ring,-111.3,-109.9
COC(=O)c1cnccc1CO + ClCl = COC(=O)c1cnccc1C(O)Cl + Cl,chlorination of a saturated carbon,-134.7,-130.8
COC(=O)c1cnccc1Cc1ccccc1 + O[N+](=O)[O-] = COC(=O)c1cncc([N+](=O)[O-])c1Cc1ccccc1 + O,nitration of the aromatic ring with nitric acid,-102.9,-96.0
COC(=O)c1cnccc1Cc1ccccc1 + C = COC(=O)c1cnccc1C + Cc1ccccc1,exchange of groups with methane,10.0,-4.7
COC(=O)c1cnccc1Cc1ccccc1 + ClCl = COC(=O)c1cnccc1Cc1ccc(Cl)cc1 + Cl,chlorination of the aromatic ring,-123.7,-120.8
COC(=O)c1cnccc1Cc1ccccc1 + C = COC=O + Cc1cnccc1Cc1ccccc1,exchange of groups with methane,30.4,18.7
COC(=O)c1cnccc1Cc1ccccc1 + O = CO + O=C(O)c1cnccc1Cc1ccccc1,hydrolysis of the C(=O)-O bond,21.6,15.0
COC(=O)c1cnccc1Cc1ccccc1 + ClCl = COC(=O)c1cnccc1C(Cl)c1ccccc1 + Cl,chlorination of a saturated carbon,-114.8,-111.9
COC(=O)c1cnccc1Cc1ccccc1 + ClCl = O=C(OCCl)c1cnccc1Cc1ccccc1 + Cl,chlorination of a saturated carbon,-117.8,-114.3
COC(=O)c1cnccc1Cc1ccccc1 + ClCl = COC(=O)c1cnccc1Cc1cccc(Cl)c1 + Cl,chlorination of the aromatic ring,-124.3,-120.6
COC(=O)c1cnccc1Cl + O[N+](=O)[O-] = COC(=O)c1c(Cl)ccnc1[N+](=O)[O-] + O,nitration of the aromatic ring with nitric acid,-102.0,-96.2
COC(=O)c1cnccc1Cl + ClCl = O=C(OCCl)c1cnccc1Cl + Cl,chlorination of a saturated carbon,-114.6,-111.3
COC(=O)c1cnccc1Cl + C = COC=O + Cc1cnccc1Cl,exchange of groups with methane,12.8,3.3
COC(=O)c1cnccc1Cl + ClCl = COC(=O)c1cncc(Cl)c1Cl + Cl,chlorination of the aromatic ring,-108.8,-106.5
COC(=O)c1cnccc1Cl + O = CO + O=C(O)c1cnccc1Cl,hydrolysis of the C(=O)-O bond,22.2,17.1
COC(=O)c1cnccc1Cl + O[N+](=O)[O-] = COC(=O)c1cncc([N+](=O)[O-])c1Cl + O,nitration of the aromatic ring with nitric acid,-85.5,-80.2
COC(=O)c1cnccc1Cl + ClCl = COC(=O)c1cnc(Cl)cc1Cl + Cl,chlorination of the aromatic ring,-125.5,-123.5
COC(=O)c1cnccc1N + O[N+](=O)[O-] = COC(=O)c1c(N)ccnc1[N+](=O)[O-] + O,nitration of the aromatic ring with nitric acid,-100.3,-92.1
COC(=O)c1cnccc1N + O = CO + Nc1ccncc1C(=O)O,hydrolysis of the C(=O)-O bond,20.1,15.4
COC(=O)c1cnccc1N + ClCl = COC(=O)c1c(N)ccnc1Cl + Cl,chlorination of the aromatic ring,-103.0,-98.2
COC(=O)c1cnccc1N + ClCl = COC(=O)c1cncc(Cl)c1N + Cl,chlorination of the aromatic ring,-123.8,-119.6
COC(=O)c1cnccc1N + ClCl = Nc1ccncc1C(=O)OCCl + Cl,chlorination of a saturated carbon,-110.7,-108.7
COC(=O)c1cnccc1N + O[N+](=O)[O-] = COC(=O)c1cncc([N+](=O)[O-])c1N + O,nitration of the aromatic ring with nitric acid,-124.5,-114.1
COC(=O)c1cnccc1N + C = COC=O + Cc1cnccc1N,exchange of groups with methane,53.1,45.7
COC(=O)c1cnccc1N(C)C + O[N+](=O)[O-] = COC(=O)c1cncc([N+](=O)[O-])c1N(C)C + O,nitration of the aromatic ring with nitric acid,-97.7,-90.2
COC(=O)c1cnccc1N(C)C + ClCl = COC(=O)c1cnccc1N(C)CCl + Cl,chlorination of a saturated carbon,-132.3,-129.4
COC(=O)c1cnccc1N(C)C + ClCl = COC(=O)c1cnc(Cl)cc1N(C)C + Cl,chlorination of the aromatic ring,-131.1,-129.0
COC(=O)c1cnccc1N(C)C + ClCl = COC(=O)c1cncc(Cl)c1N(C)C + Cl,chlorination of the aromatic ring,-104.0,-102.8
COC(=O)c1cnccc1N(C)C + O = CN(C)c1ccncc1C(=O)O + CO,hydrolysis of the C(=O)-O bond,18.9,15.8
COC(=O)c1cnccc1N(C)C + ClCl = CN(C)c1ccncc1C(=O)OCCl + Cl,chlorination of a saturated carbon,-113.4,-110.5
COC(=O)c1cnccc1N(C)C + O[N+](=O)[O-] = COC(=O)c1cnc([N+](=O)[O-])cc1N(C)C + O,nitration of the aromatic ring with nitric acid,-119.5,-114.6
COC(=O)c1cnccc1N(C)C + C = COC=O + Cc1cnccc1N(C)C,exchange of groups with methane,30.6,21.6
COC(=O)c1cnccc1O + O[N+](=O)[O-] = COC(=O)c1c(O)ccnc1[N+](=O)[O-] + O,nitration of the aromatic ring with nitric acid,-97.9,-91.9
COC(=O)c1cnccc1O + ClCl = COC(=O)c1cncc(Cl)c1O + Cl,chlorination of the aromatic ring,-110.3,-108.1
COC(=O)c1cnccc1O + ClCl = O=C(OCCl)c1cnccc1O + Cl,chlorination of a saturated carbon,-107.8,-105.8
COC(=O)c1cnccc1O + C = COC=O + Cc1cnccc1O,exchange of groups with methane,61.6,49.3
COC(=O)c1cnccc1O + O[N+](=O)[O-] = COC(=O)c1cncc([N+](=O)[O-])c1O + O,nitration of the aromatic ring with nitric acid,-92.0,-86.4
COC(=O)c1cnccc1O + O = CO + O=C(O)c1cnccc1O,hydrolysis of the C(=O)-O bond,22.1,17.3
COC(=O)c1cnccc1O + ClCl = COC(=O)c1c(O)ccnc1Cl + Cl,chlorination of the aromatic ring,-103.8,-100.9
COC(=O)c1cnccc1OC + ClCl = COC(=O)c1c(OC)ccnc1Cl + Cl,chlorination of the aromatic ring,-119.1,-118.3
COC(=O)c1cnccc1OC + O[N+](=O)[O-] = COC(=O)c1cncc([N+](=O)[O-])c1OC + O,nitration of the aromatic ring with nitric acid,-87.5,-83.2
COC(=O)c1cnccc1OC + ClCl = COC(=O)c1cnccc1OCCl + Cl,chlorination of a saturated carbon,-122.0,-120.1
COC(=O)c1cnccc1OC + ClCl = COC(=O)c1cnc(Cl)cc1OC + Cl,chlorination of the aromatic ring,-129.2,-126.8
COC(=O)c1cnccc1OC + ClCl = COc1ccncc1C(=O)OCCl + Cl,chlorination of a saturated carbon,-112.5,-110.3
COC(=O)c1cnccc1OC + O[N+](=O)[O-] = COC(=O)c1cnc([N+](=O)[O-])cc1OC + O,nitration of the aromatic ring with nitric acid,-118.7,-113.2
COC(=O)c1cnccc1OC + C = COC=O + COc1ccncc1C,exchange of groups with methane,17.7,7.9
COC(=O)c1cnccc1OC + O = CO + COc1ccncc1C(=O)O,hydrolysis of the C(=O)-O bond,17.5,12.8
COC(=O)c1cnccc1S(C)(=O)=O + O[N+](=O)[O-] = COC(=O)c1cncc([N+](=O)[O-])c1S(C)(=O)=O + O,nitration of the aromatic ring with nitric acid,-81.3,-74.3
COC(=O)c1cnccc1S(C)(=O)=O + O[N+](=O)[O-] = COC(=O)c1c(S(C)(=O)=O)ccnc1[N+](=O)[O-] + O,nitration of the aromatic ring with nitric acid,-103.1,-96.3
COC(=O)c1cnccc1S(C)(=O)=O + ClCl = COC(=O)c1cnc(Cl)cc1S(C)(=O)=O + Cl,chlorination of the aromatic ring,-123.9,-121.8
COC(=O)c1cnccc1S(C)(=O)=O + ClCl = COC(=O)c1cnccc1S(=O)(=O)CCl + Cl,chlorination of a saturated carbon,-96.7,-94.1
COC(=O)c1cnccc1S(C)(=O)=O + O = CO + CS(=O)(=O)c1ccncc1C(=O)O,hydrolysis of the C(=O)-O bond,25.1,19.7
COC(=O)c1cnccc1S(C)(=O)=O + ClCl = COC(=O)c1cncc(Cl)c1S(C)(=O)=O + Cl,chlorination of the aromatic ring,-91.9,-89.6
COC(=O)c1cnccc1S(C)(=O)=O + C = COC=O + Cc1cnccc1S(C)(=O)=O,exchange of groups with methane,23.9,12.8
COC(=O)c1cnccc1S(C)(=O)=O + ClCl = CS(=O)(=O)c1ccncc1C(=O)OCCl + Cl,chlorination of a saturated carbon,-115.9,-112.3
COc1ccncc1-c1ccccc1 + O[N+](=O)[O-] = COc1ccncc1-c1cccc([N+](=O)[O-])c1 + O,nitration of the aromatic ring with nitric acid,-129.4,-122.6
COc1ccncc1-c1ccccc1 + ClCl = COc1ccnc(Cl)c1-c1ccccc1 + Cl,chlorination of the aromatic ring,-122.0,-120.5
COc1ccncc1-c1ccccc1 + ClCl = ClCOc1ccncc1-c1ccccc1 + Cl,chlorination of a saturated carbon,-123.8,-120.6
COc1ccncc1-c1ccccc1 + O[N+](=O)[O-] = COc1cc([N+](=O)[O-])ncc1-c1ccccc1 + O,nitration of the aromatic ring with nitric acid,-124.1,-118.1
COc1ccncc1-c1ccccc1 + ClCl = COc1ccncc1-c1ccc(Cl)cc1 + Cl,chlorination of the aromatic ring,-123.6,-121.5
COc1ccncc1Br + O[N+](=O)[O-] = COc1c(Br)cncc1[N+](=O)[O-] + O,nitration of the aromatic ring with nitric acid,-84.4,-79.9
COc1ccncc1Br + ClCl = COc1c(Cl)cncc1Br + Cl,chlorination of the aromatic ring,-99.9,-99.9
COc1ccncc1Br + O[N+](=O)[O-] = COc1cc([N+](=O)[O-])ncc1Br + O,nitration of the aromatic ring with nitric acid,-119.2,-113.6
COc1ccncc1Br + Cl = COc1ccncc1Cl + Br,exchange of bromine for chlorine,6.3,6.3
COc1ccncc1Br + ClCl = COc1ccnc(Cl)c1Br + Cl,chlorination of the aromatic ring,-119.6,-117.0
COc1ccncc1Br + ClCl = ClCOc1ccncc1Br + Cl,chlorination of a saturated carbon,-120.8,-118.1